Calculated positions (nm), a relaxed molecule. Atoms in the order of the SMILES, hydrogens last

atom x y z
O1 0.0072 -0.2160 0.0693
B2 0.0622 -0.1973 -0.0541
O3 0.1026 -0.3065 -0.1248
C4 0.0813 -0.0570 -0.1186
C5 0.0466 0.0585 -0.0612
O6 -0.0081 0.0625 0.0644
C7 -0.0462 0.1906 0.1100
S8 -0.1882 0.2619 0.0241
H9 -0.0172 -0.1320 0.1091
H10 0.0863 -0.3874 -0.0758
H11 0.1252 -0.0483 -0.2171
H12 0.0590 0.1555 -0.1079
H13 -0.0679 0.1796 0.2156
H14 0.0351 0.2620 0.0967
H15 -0.2777 0.1738 0.0702

Bonds of each atom but hydrogen, with their lengths:
O1: B2 0.1364, H9 0.0961
B2: O1 0.1364, O3 0.1362, C4 0.1556
O3: B2 0.1362, H10 0.0960
C4: B2 0.1556, C5 0.1336, H11 0.1082
C5: C4 0.1336, O6 0.1371, H12 0.1084
O6: C5 0.1371, C7 0.1412
C7: O6 0.1412, S8 0.1806, H13 0.1084, H14 0.1090
S8: C7 0.1806, H15 0.1338

Double bond: C4=C5

SMILES: OB(O)/C=C\OCS